# Enthalpies of isomers, calculated (isolated molecules, 298.15 K)

## C14H28N4O4 (±0.014 eV)

isomer	ΔH relative to the lowest isomer listed (eV)
CCO[C@@H](C(=O)N(CN)[C@@H]1CCCN[C@H]1C(C)(C)C)[N+](=O)[O-]	0.000
CCO[C@@H](C(=O)N(CN)[C@@H]1CCCN[C@@H]1C(C)(C)C)[N+](=O)[O-]	0.040
CCO[C@@H](C(=O)N(CN)[C@H]1CCCN[C@@H]1C(C)(C)C)[N+](=O)[O-]	0.104
CCO[C@@H](C(=O)N(CN)[C@H]1CCCN[C@H]1C(C)(C)C)[N+](=O)[O-]	0.319

## C6H9FOS (±0.008 eV)

isomer	ΔH relative to the lowest isomer listed (eV)
C=C[C@@H](F)OC/C=C/S	0.000
C=C[C@@H](F)OC/C=C\S	0.004

## C6H11NO (±0.008 eV)

isomer	ΔH relative to the lowest isomer listed (eV)
CCC(=O)/C=C/CN	0.000
CCC(=O)/C=C\CN	0.081

## C14H11N9S (±0.015 eV)

isomer	ΔH relative to the lowest isomer listed (eV)
C(=C/c1nccc2nnccc12)/Cn1cnnc1Sc1nnc[nH]1	0.000
C(=C\c1nccc2nnccc12)/Cn1cnnc1Sc1nnc[nH]1	0.002

## C10H13FO (±0.02 eV)

isomer	ΔH relative to the lowest isomer listed (eV)
Cc1ccc(C[C@@H](F)CO)cc1	0.000
COc1cc(F)cc(C(C)C)c1	0.374
COCC[C@@H](F)c1ccccc1	0.578
COC[C@@H](F)c1ccc(C)cc1	0.579
C=C[C@@H](CF)OC/C=C\C#CC	3.397

## C13H18O2S (±0.011 eV)

isomer	ΔH relative to the lowest isomer listed (eV)
CS(=O)(=O)[C@@H]1CCCC[C@H]1c1ccccc1	0.000
CS(=O)(=O)[C@@H]1CCCC[C@@H]1c1ccccc1	0.098

## C13H15NO (±0.03 eV)

isomer	ΔH relative to the lowest isomer listed (eV)
CC(=O)C[C@@H]1CCC=C1c1ccncc1	0.000
C=C/C=C/OCC(=C)c1ccc(N)cc1	1.437

## C14H16O2 (±0.011 eV)

isomer	ΔH relative to the lowest isomer listed (eV)
CC(=O)[C@@H]1CCC(=O)[C@@H](c2ccccc2)C1	0.000
CC(=O)[C@@H]1CCC(=O)[C@H](c2ccccc2)C1	0.021